Calculated conformers (gas phase, atoms numbered as in the SMILES, hydrogens last, ±0.4 kJ/mol)

C#Cc1nnc(CN)o1

conformer: shape, ΔE (kJ/mol)
1: N5-C6-C7-N8 0°; C6-C7-N8-H13 58°, 0.0
2: N5-C6-C7-N8 -111°; C6-C7-N8-H13 58°, 1.3
3: N5-C6-C7-N8 -109°; C6-C7-N8-H13 -170°, 5.7
4: N5-C6-C7-N8 126°; C6-C7-N8-H13 -175°, 6.9

C#C/C=C/[C@H]1C[C@H]1C

1: C3-C4-C5-C6 147°, 0.0
2: C3-C4-C5-C6 17°, 3.4

C#C/C=C/[C@H]1C[C@@H]1C

1: C3-C4-C5-C6 15°, 0.0
2: C3-C4-C5-C6 -88°, 1.0

C#C/C=C\[C@H]1C[C@@H]1C

1: C3-C4-C5-C6 147°, 0.0
2: C3-C4-C5-C6 -35°, 10.2

O=C(c1nnco1)[C@H]1C[C@H]2NCC[C@H]3CCC[C@]32C1

1: O1-C2-C3-N4 -175°; O1-C2-C8-C9 -110°; C9 on C10 equatorial; C15 on C14 equatorial; C17 on C18 axial; C19 on C18 equatorial, 0.0
2: O1-C2-C3-N4 176°; O1-C2-C8-C9 -12°; C9 on C10 equatorial; C15 on C14 equatorial; C17 on C18 axial; C19 on C18 equatorial, 1.2
3: O1-C2-C3-N4 -174°; O1-C2-C8-C9 -106°; C9 on C10 equatorial; C15 on C14 equatorial; C17 on C18 axial; C19 on C18 equatorial, 3.7
4: O1-C2-C3-N4 7°; O1-C2-C8-C9 -112°; C9 on C10 equatorial; C15 on C14 equatorial; C17 on C18 axial; C19 on C18 equatorial, 14.5

C=C[C@@H](C[C@@H](C=C)C(F)F)c1ccc(F)cc1

1: C1-C2-C3-C4 115°; C2-C3-C4-C5 -179°; C3-C4-C5-C6 65°; C4-C5-C6-C7 -121°; C4-C5-C8-F9 59°, 0.0
2: C1-C2-C3-C4 -2°; C2-C3-C4-C5 -179°; C3-C4-C5-C6 67°; C4-C5-C6-C7 16°; C4-C5-C8-F9 60°, 5.3
3: C1-C2-C3-C4 4°; C2-C3-C4-C5 75°; C3-C4-C5-C6 87°; C4-C5-C6-C7 -135°; C4-C5-C8-F9 -57°, 9.5
4: C1-C2-C3-C4 -17°; C2-C3-C4-C5 -63°; C3-C4-C5-C6 179°; C4-C5-C6-C7 -116°; C4-C5-C8-F9 -59°, 12.3
5: C1-C2-C3-C4 113°; C2-C3-C4-C5 -62°; C3-C4-C5-C6 165°; C4-C5-C6-C7 106°; C4-C5-C8-F9 71°, 12.6